**Conformers (calculated, gas phase, atoms numbered as in the SMILES, hydrogens last, from a machine-learned potential, ±0.4 kJ/mol)**

CN[C@@H]1CCC[C@@H]2O[C@@H](CN)S[C@@]21OC1(N)CCCC1:

conformer: shape, energy above the lowest (kJ/mol)
1: C1-N2-C3-C4 -63°; O8-C9-C10-N11 52°; C9-C10-N11-H36 -77°; S12-C13-O14-C15 37°; C13-O14-C15-N16 42°; hydrogen bond N16-H···N11 2.15 Å, 0.00
2: C1-N2-C3-C4 -62°; O8-C9-C10-N11 -178°; C9-C10-N11-H36 -76°; S12-C13-O14-C15 36°; C13-O14-C15-N16 -75°, 1.35
3: C1-N2-C3-C4 -64°; O8-C9-C10-N11 -63°; C9-C10-N11-H36 53°; S12-C13-O14-C15 62°; C13-O14-C15-N16 56°; hydrogen bond N16-H···O8 2.15 Å, 4.65
4: C1-N2-C3-C4 -126°; O8-C9-C10-N11 62°; C9-C10-N11-H36 -175°; S12-C13-O14-C15 -65°; C13-O14-C15-N16 148°; N2 on C3 axial; O8 on C7 axial; S12 on C13 equatorial; O14 on C13 axial, 4.84
5: C1-N2-C3-C4 -68°; O8-C9-C10-N11 -62°; C9-C10-N11-H36 53°; S12-C13-O14-C15 144°; C13-O14-C15-N16 46°, 10.23

CN[C@@H]1CCC[C@@H]2O[C@H](CN)S[C@]21OC1(N)CCCC1:

1: C1-N2-C3-C4 -77°; O8-C9-C10-N11 -58°; C9-C10-N11-H36 -62°; S12-C13-O14-C15 69°; C13-O14-C15-N16 81°; N2 on C3 equatorial; O8 on C7 equatorial; S12 on C13 equatorial; O14 on C13 axial; hydrogen bond N2-H···N16 2.12 Å, 0.00
2: C1-N2-C3-C4 -156°; O8-C9-C10-N11 61°; C9-C10-N11-H36 -56°; S12-C13-O14-C15 17°; C13-O14-C15-N16 -79°; N2 on C3 equatorial; O8 on C7 equatorial; S12 on C13 equatorial; O14 on C13 axial, 12.90
3: C1-N2-C3-C4 61°; O8-C9-C10-N11 177°; C9-C10-N11-H36 -56°; S12-C13-O14-C15 -33°; C13-O14-C15-N16 72°; N2 on C3 equatorial; O8 on C7 equatorial; S12 on C13 equatorial; O14 on C13 axial, 13.07
4: C1-N2-C3-C4 -73°; O8-C9-C10-N11 -57°; C9-C10-N11-H36 -63°; S12-C13-O14-C15 38°; C13-O14-C15-N16 21°; hydrogen bond N16-H···N2 2.09 Å, 13.54
5: C1-N2-C3-C4 -67°; O8-C9-C10-N11 -58°; C9-C10-N11-H36 -165°; S12-C13-O14-C15 -47°; C13-O14-C15-N16 63°; N2 on C3 equatorial; O8 on C7 equatorial; S12 on C13 equatorial; O14 on C13 axial; hydrogen bond N11-H···N16 2.21 Å, 26.10

CN[C@@H]1CCC[C@H]2O[C@@H](CN)S[C@@]12OC1(N)CCCC1:

1: C1-N2-C3-C4 -62°; O8-C9-C10-N11 180°; C9-C10-N11-H36 -77°; S12-C13-O14-C15 22°; C13-O14-C15-N16 42°; N2 on C3 equatorial; O8 on C7 axial; S12 on C13 equatorial; O14 on C13 axial; hydrogen bond N16-H···N2 2.26 Å, 0.00
2: C1-N2-C3-C4 -71°; O8-C9-C10-N11 -175°; C9-C10-N11-H36 -162°; S12-C13-O14-C15 67°; C13-O14-C15-N16 78°; N2 on C3 equatorial; O8 on C7 axial; S12 on C13 equatorial; O14 on C13 axial; hydrogen bond N16-H···N2 2.06 Å, 1.33
3: C1-N2-C3-C4 58°; O8-C9-C10-N11 57°; C9-C10-N11-H36 58°; S12-C13-O14-C15 -71°; C13-O14-C15-N16 43°; N2 on C3 equatorial; O8 on C7 axial; S12 on C13 equatorial; O14 on C13 axial, 9.19
4: C1-N2-C3-C4 -66°; O8-C9-C10-N11 53°; C9-C10-N11-H36 -68°; S12-C13-O14-C15 72°; C13-O14-C15-N16 77°; N2 on C3 equatorial; O8 on C7 axial; S12 on C13 equatorial; O14 on C13 axial; hydrogen bond N16-H···N2 2.10 Å, 10.84
5: C1-N2-C3-C4 -175°; O8-C9-C10-N11 -66°; C9-C10-N11-H36 -177°; S12-C13-O14-C15 -74°; C13-O14-C15-N16 -82°; N2 on C3 equatorial; O8 on C7 axial; S12 on C13 equatorial; O14 on C13 axial, 13.23

C[C@@H]1CCC[C@H](O)C1:

1: C5-C6-O7-H20 57°; C1 on C2 equatorial; O7 on C6 equatorial, 0.00
2: C5-C6-O7-H20 -179°; C1 on C2 equatorial; O7 on C6 equatorial, 0.01
3: C5-C6-O7-H20 -177°; C1 on C2 axial; O7 on C6 axial, 11.88
4: C5-C6-O7-H20 -70°; C1 on C2 axial; O7 on C6 axial, 17.02
5: C5-C6-O7-H20 63°, 24.99

N#C[C@@]1(C(F)F)CCCCc2cnsc21:

1: C2-C3-C4-F5 177°, 0.00
2: C2-C3-C4-F5 -63°, 7.90
3: C2-C3-C4-F5 63°, 11.51
4: C2-C3-C4-F5 -64°, 16.79
5: C2-C3-C4-F5 -180°, 24.24

CC(=O)NC(C)(C)CCO:

1: C1-C2-N4-C5 -177°; C2-N4-C5-C6 163°; N4-C5-C8-C9 49°; C5-C8-C9-O10 64°; C8-C9-O10-H25 -84°; hydrogen bond O10-H···O3 1.88 Å, 0.00
2: C1-C2-N4-C5 176°; C2-N4-C5-C6 62°; N4-C5-C8-C9 58°; C5-C8-C9-O10 -75°; C8-C9-O10-H25 179°; hydrogen bond N4-H···O10 2.01 Å, 2.18
3: C1-C2-N4-C5 -176°; C2-N4-C5-C6 64°; N4-C5-C8-C9 -52°; C5-C8-C9-O10 179°; C8-C9-O10-H25 -61°, 9.34
4: C1-C2-N4-C5 -179°; C2-N4-C5-C6 -178°; N4-C5-C8-C9 -164°; C5-C8-C9-O10 -61°; C8-C9-O10-H25 -176°, 10.24
5: C1-C2-N4-C5 175°; C2-N4-C5-C6 -63°; N4-C5-C8-C9 44°; C5-C8-C9-O10 168°; C8-C9-O10-H25 168°, 12.60